Geometry of C=C[C@H](CC(=O)O)OC/C=C\P(C)C, C10H17O3P, calculated (gas phase, Å, at the energy minimum)

31
C=C[C@H](CC(=O)O)OC/C=C\P(C)C C10H17O3P
H 0.6364 -3.3760 -4.2382
H -0.5276 -1.2971 2.1084
C 1.2578 0.5282 -0.4324
H -0.4257 4.2169 0.5563
C 0.4514 -1.7398 2.2379
O 1.6321 -0.7868 -0.8177
H -0.1612 3.9814 2.2992
C 0.4263 -2.8041 -2.4765
H -0.0987 0.7099 -2.1430
H 1.1814 0.6020 0.6585
H 2.0324 -3.2871 -1.1606
H -0.2420 -1.4671 -0.2624
O 1.0778 -3.5447 -3.3960
H -3.5016 1.9075 1.2423
H -1.9138 1.8220 -1.0517
C 0.8034 -1.7881 -0.2291
H 0.4462 -3.8636 -0.6553
C -0.0232 0.9452 -1.0868
C -0.0851 3.5142 1.3172
H 0.9620 3.2757 1.1353
H -2.9047 3.4647 0.6327
C -2.7591 2.6909 1.3877
C 0.9795 -3.0181 -1.0939
O -0.5037 -2.0951 -2.7577
H -2.9169 3.1244 2.3745
C 1.2158 -2.0377 1.1893
H 2.2087 -2.4519 1.3304
H 2.0777 1.1681 -0.7600
H 0.7873 -1.9163 3.2498
P -1.0759 1.9624 1.3076
C -1.0370 1.5600 -0.4660

Rotational constants (GHz): 1.023, 0.292, 0.264